Calculated bond dissociation enthalpy by substituent (isolated molecules, 298.15 K, ±2 kJ/mol)

{"substituent": "dimethylamino", "molecule": "CN(C)CC(=O)C(=O)CCc1ccccc1", "product": "CN(C)CC(=O)[C]=O + [CH2]Cc1ccccc1", "bond_dissociation_enthalpy_kj_per_mol": 344}
{"substituent": "H", "molecule": "CC(=O)C(=O)CCc1ccccc1", "product": "CC(=O)[C]=O + [CH2]Cc1ccccc1", "bond_dissociation_enthalpy_kj_per_mol": 355}
{"substituent": "aminomethyl", "molecule": "NCCC(=O)C(=O)CCc1ccccc1", "product": "NCCC(=O)[C]=O + [CH2]Cc1ccccc1", "bond_dissociation_enthalpy_kj_per_mol": 355}
{"substituent": "2-thienyl", "molecule": "O=C(CCc1ccccc1)C(=O)Cc1cccs1", "product": "O=[C]C(=O)Cc1cccs1 + [CH2]Cc1ccccc1", "bond_dissociation_enthalpy_kj_per_mol": 360}
{"substituent": "cyano", "molecule": "N#CCC(=O)C(=O)CCc1ccccc1", "product": "N#CCC(=O)[C]=O + [CH2]Cc1ccccc1", "bond_dissociation_enthalpy_kj_per_mol": 362}
{"substituent": "acetamido", "molecule": "CC(=O)NCC(=O)C(=O)CCc1ccccc1", "product": "CC(=O)NCC(=O)[C]=O + [CH2]Cc1ccccc1", "bond_dissociation_enthalpy_kj_per_mol": 364}

{"substituent": "amino", "molecule": "NCOc1cccc(C(=O)O)c1", "product": "NCOc1[c]ccc(C(=O)O)c1 + [H]", "bond_dissociation_enthalpy_kj_per_mol": 470}
{"substituent": "methylthio", "molecule": "CSCOc1cccc(C(=O)O)c1", "product": "CSCOc1[c]ccc(C(=O)O)c1 + [H]", "bond_dissociation_enthalpy_kj_per_mol": 470}
{"substituent": "mercapto", "molecule": "O=C(O)c1cccc(OCS)c1", "product": "O=C(O)c1cc[c]c(OCS)c1 + [H]", "bond_dissociation_enthalpy_kj_per_mol": 471}
{"substituent": "methoxycarbonyl", "molecule": "COC(=O)COc1cccc(C(=O)O)c1", "product": "COC(=O)COc1[c]ccc(C(=O)O)c1 + [H]", "bond_dissociation_enthalpy_kj_per_mol": 472}
{"substituent": "dimethylamino", "molecule": "CN(C)COc1cccc(C(=O)O)c1", "product": "CN(C)COc1[c]ccc(C(=O)O)c1 + [H]", "bond_dissociation_enthalpy_kj_per_mol": 473}
{"substituent": "cyano", "molecule": "N#CCOc1cccc(C(=O)O)c1", "product": "N#CCOc1[c]ccc(C(=O)O)c1 + [H]", "bond_dissociation_enthalpy_kj_per_mol": 473}
{"substituent": "formyl", "molecule": "O=CCOc1cccc(C(=O)O)c1", "product": "O=CCOc1[c]ccc(C(=O)O)c1 + [H]", "bond_dissociation_enthalpy_kj_per_mol": 473}
{"substituent": "acetyl", "molecule": "CC(=O)COc1cccc(C(=O)O)c1", "product": "CC(=O)COc1[c]ccc(C(=O)O)c1 + [H]", "bond_dissociation_enthalpy_kj_per_mol": 473}
{"substituent": "methylsulfonyl", "molecule": "CS(=O)(=O)COc1cccc(C(=O)O)c1", "product": "CS(=O)(=O)COc1[c]ccc(C(=O)O)c1 + [H]", "bond_dissociation_enthalpy_kj_per_mol": 473}
{"substituent": "phenyl", "molecule": "O=C(O)c1cccc(OCc2ccccc2)c1", "product": "O=C(O)c1cc[c]c(OCc2ccccc2)c1 + [H]", "bond_dissociation_enthalpy_kj_per_mol": 474}
{"substituent": "carboxy", "molecule": "O=C(O)COc1cccc(C(=O)O)c1", "product": "O=C(O)COc1[c]ccc(C(=O)O)c1 + [H]", "bond_dissociation_enthalpy_kj_per_mol": 474}
{"substituent": "vinyl", "molecule": "C=CCOc1cccc(C(=O)O)c1", "product": "C=CCOc1[c]ccc(C(=O)O)c1 + [H]", "bond_dissociation_enthalpy_kj_per_mol": 474}
{"substituent": "aminomethyl", "molecule": "NCCOc1cccc(C(=O)O)c1", "product": "NCCOc1[c]ccc(C(=O)O)c1 + [H]", "bond_dissociation_enthalpy_kj_per_mol": 474}
{"substituent": "cyclopropyl", "molecule": "O=C(O)c1cccc(OCC2CC2)c1", "product": "O=C(O)c1cc[c]c(OCC2CC2)c1 + [H]", "bond_dissociation_enthalpy_kj_per_mol": 474}
{"substituent": "bromo", "molecule": "O=C(O)c1cccc(OCBr)c1", "product": "O=C(O)c1cc[c]c(OCBr)c1 + [H]", "bond_dissociation_enthalpy_kj_per_mol": 474}
{"substituent": "ethynyl", "molecule": "C#CCOc1cccc(C(=O)O)c1", "product": "C#CCOc1[c]ccc(C(=O)O)c1 + [H]", "bond_dissociation_enthalpy_kj_per_mol": 474}
{"substituent": "benzyl", "molecule": "O=C(O)c1cccc(OCCc2ccccc2)c1", "product": "O=C(O)c1cc[c]c(OCCc2ccccc2)c1 + [H]", "bond_dissociation_enthalpy_kj_per_mol": 474}
{"substituent": "carbamoyl", "molecule": "NC(=O)COc1cccc(C(=O)O)c1", "product": "NC(=O)COc1[c]ccc(C(=O)O)c1 + [H]", "bond_dissociation_enthalpy_kj_per_mol": 474}
{"substituent": "methyl", "molecule": "CCOc1cccc(C(=O)O)c1", "product": "CCOc1[c]ccc(C(=O)O)c1 + [H]", "bond_dissociation_enthalpy_kj_per_mol": 474}
{"substituent": "ethyl", "molecule": "CCCOc1cccc(C(=O)O)c1", "product": "CCCOc1[c]ccc(C(=O)O)c1 + [H]", "bond_dissociation_enthalpy_kj_per_mol": 474}
{"substituent": "isopropyl", "molecule": "CC(C)COc1cccc(C(=O)O)c1", "product": "CC(C)COc1[c]ccc(C(=O)O)c1 + [H]", "bond_dissociation_enthalpy_kj_per_mol": 474}
{"substituent": "tert-butyl", "molecule": "CC(C)(C)COc1cccc(C(=O)O)c1", "product": "CC(C)(C)COc1[c]ccc(C(=O)O)c1 + [H]", "bond_dissociation_enthalpy_kj_per_mol": 474}
{"substituent": "H", "molecule": "COc1cccc(C(=O)O)c1", "product": "COc1[c]ccc(C(=O)O)c1 + [H]", "bond_dissociation_enthalpy_kj_per_mol": 474}
{"substituent": "chloro", "molecule": "O=C(O)c1cccc(OCCl)c1", "product": "O=C(O)c1cc[c]c(OCCl)c1 + [H]", "bond_dissociation_enthalpy_kj_per_mol": 474}
{"substituent": "hydroxymethyl", "molecule": "O=C(O)c1cccc(OCCO)c1", "product": "O=C(O)c1cc[c]c(OCCO)c1 + [H]", "bond_dissociation_enthalpy_kj_per_mol": 475}
{"substituent": "methoxy", "molecule": "COCOc1cccc(C(=O)O)c1", "product": "COCOc1[c]ccc(C(=O)O)c1 + [H]", "bond_dissociation_enthalpy_kj_per_mol": 475}
{"substituent": "hydroxy", "molecule": "O=C(O)c1cccc(OCO)c1", "product": "O=C(O)c1cc[c]c(OCO)c1 + [H]", "bond_dissociation_enthalpy_kj_per_mol": 475}
{"substituent": "trifluoromethyl", "molecule": "O=C(O)c1cccc(OCC(F)(F)F)c1", "product": "O=C(O)c1cc[c]c(OCC(F)(F)F)c1 + [H]", "bond_dissociation_enthalpy_kj_per_mol": 475}
{"substituent": "acetoxy", "molecule": "CC(=O)OCOc1cccc(C(=O)O)c1", "product": "CC(=O)OCOc1[c]ccc(C(=O)O)c1 + [H]", "bond_dissociation_enthalpy_kj_per_mol": 476}
{"substituent": "fluoro", "molecule": "O=C(O)c1cccc(OCF)c1", "product": "O=C(O)c1cc[c]c(OCF)c1 + [H]", "bond_dissociation_enthalpy_kj_per_mol": 476}
{"substituent": "acetamido", "molecule": "CC(=O)NCOc1cccc(C(=O)O)c1", "product": "CC(=O)NCOc1[c]ccc(C(=O)O)c1 + [H]", "bond_dissociation_enthalpy_kj_per_mol": 476}
{"substituent": "nitro", "molecule": "O=C(O)c1cccc(OC[N+](=O)[O-])c1", "product": "O=C(O)c1cc[c]c(OC[N+](=O)[O-])c1 + [H]", "bond_dissociation_enthalpy_kj_per_mol": 482}

{"substituent": "fluoromethyl", "molecule": "2-fluoromethylthiophene, FCc1cccs1", "product": "FCc1cc[c]s1 + [H]", "bond_dissociation_enthalpy_kj_per_mol": 486}
{"substituent": "isopropenyl", "molecule": "2-isopropenylthiophene, C=C(C)c1cccs1", "product": "C=C(C)c1cc[c]s1 + [H]", "bond_dissociation_enthalpy_kj_per_mol": 487}
{"substituent": "dimethylphosphino", "molecule": "2-dimethylphosphinothiophene, CP(C)c1cccs1", "product": "CP(C)c1cc[c]s1 + [H]", "bond_dissociation_enthalpy_kj_per_mol": 487}
{"substituent": "phenoxy", "molecule": "2-phenoxythiophene, c1ccc(Oc2cccs2)cc1", "product": "[c]1ccc(Oc2ccccc2)s1 + [H]", "bond_dissociation_enthalpy_kj_per_mol": 490}
{"substituent": "oxiranyl", "molecule": "(2-thienyl)oxirane, c1csc(C2CO2)c1", "product": "[c]1ccc(C2CO2)s1 + [H]", "bond_dissociation_enthalpy_kj_per_mol": 490}
{"substituent": "benzyl", "molecule": "2-benzylthiophene, c1ccc(Cc2cccs2)cc1", "product": "[c]1ccc(Cc2ccccc2)s1 + [H]", "bond_dissociation_enthalpy_kj_per_mol": 491}
{"substituent": "cyclopropyl", "molecule": "2-cyclopropylthiophene, c1csc(C2CC2)c1", "product": "[c]1ccc(C2CC2)s1 + [H]", "bond_dissociation_enthalpy_kj_per_mol": 491}
{"substituent": "acetyl", "molecule": "2-acetylthiophene, CC(=O)c1cccs1", "product": "CC(=O)c1cc[c]s1 + [H]", "bond_dissociation_enthalpy_kj_per_mol": 491}
{"substituent": "cyanomethyl", "molecule": "2-cyanomethylthiophene, N#CCc1cccs1", "product": "N#CCc1cc[c]s1 + [H]", "bond_dissociation_enthalpy_kj_per_mol": 491}
{"substituent": "methoxycarbonyl", "molecule": "2-methoxycarbonylthiophene, COC(=O)c1cccs1", "product": "COC(=O)c1cc[c]s1 + [H]", "bond_dissociation_enthalpy_kj_per_mol": 491}
{"substituent": "methoxymethyl", "molecule": "2-methoxymethylthiophene, COCc1cccs1", "product": "COCc1cc[c]s1 + [H]", "bond_dissociation_enthalpy_kj_per_mol": 491}
{"substituent": "4-chlorophenyl", "molecule": "2-(4-chlorophenyl)thiophene, Clc1ccc(-c2cccs2)cc1", "product": "Clc1ccc(-c2cc[c]s2)cc1 + [H]", "bond_dissociation_enthalpy_kj_per_mol": 491}
{"substituent": "hydroxymethyl", "molecule": "2-hydroxymethylthiophene, OCc1cccs1", "product": "OCc1cc[c]s1 + [H]", "bond_dissociation_enthalpy_kj_per_mol": 491}
{"substituent": "isopropyl", "molecule": "2-isopropylthiophene, CC(C)c1cccs1", "product": "CC(C)c1cc[c]s1 + [H]", "bond_dissociation_enthalpy_kj_per_mol": 491}
{"substituent": "allyl", "molecule": "2-allylthiophene, C=CCc1cccs1", "product": "C=CCc1cc[c]s1 + [H]", "bond_dissociation_enthalpy_kj_per_mol": 492}
{"substituent": "acetoxy", "molecule": "2-acetoxythiophene, CC(=O)Oc1cccs1", "product": "CC(=O)Oc1cc[c]s1 + [H]", "bond_dissociation_enthalpy_kj_per_mol": 492}
{"substituent": "4-aminophenyl", "molecule": "2-(4-aminophenyl)thiophene, Nc1ccc(-c2cccs2)cc1", "product": "Nc1ccc(-c2cc[c]s2)cc1 + [H]", "bond_dissociation_enthalpy_kj_per_mol": 492}
{"substituent": "ethyl", "molecule": "2-ethylthiophene, CCc1cccs1", "product": "CCc1cc[c]s1 + [H]", "bond_dissociation_enthalpy_kj_per_mol": 492}
{"substituent": "carbamoyl", "molecule": "2-carbamoylthiophene, NC(=O)c1cccs1", "product": "NC(=O)c1cc[c]s1 + [H]", "bond_dissociation_enthalpy_kj_per_mol": 492}
{"substituent": "dimethylamino", "molecule": "2-dimethylaminothiophene, CN(C)c1cccs1", "product": "CN(C)c1cc[c]s1 + [H]", "bond_dissociation_enthalpy_kj_per_mol": 492}
{"substituent": "4-methylphenyl", "molecule": "2-(4-methylphenyl)thiophene, Cc1ccc(-c2cccs2)cc1", "product": "Cc1ccc(-c2cc[c]s2)cc1 + [H]", "bond_dissociation_enthalpy_kj_per_mol": 492}
{"substituent": "ethynyl", "molecule": "2-ethynylthiophene, C#Cc1cccs1", "product": "C#Cc1cc[c]s1 + [H]", "bond_dissociation_enthalpy_kj_per_mol": 492}
{"substituent": "2-thienyl", "molecule": "2-(2-thienyl)thiophene, c1csc(-c2cccs2)c1", "product": "[c]1ccc(-c2cccs2)s1 + [H]", "bond_dissociation_enthalpy_kj_per_mol": 492}
{"substituent": "methylsulfonyl", "molecule": "2-methylsulfonylthiophene, CS(=O)(=O)c1cccs1", "product": "CS(=O)(=O)c1cc[c]s1 + [H]", "bond_dissociation_enthalpy_kj_per_mol": 492}
{"substituent": "propargyl", "molecule": "2-propargylthiophene, C#CCc1cccs1", "product": "C#CCc1cc[c]s1 + [H]", "bond_dissociation_enthalpy_kj_per_mol": 492}
{"substituent": "amino", "molecule": "2-aminothiophene, Nc1cccs1", "product": "Nc1cc[c]s1 + [H]", "bond_dissociation_enthalpy_kj_per_mol": 492}
{"substituent": "4-cyanophenyl", "molecule": "2-(4-cyanophenyl)thiophene, N#Cc1ccc(-c2cccs2)cc1", "product": "N#Cc1ccc(-c2cc[c]s2)cc1 + [H]", "bond_dissociation_enthalpy_kj_per_mol": 492}
{"substituent": "nitro", "molecule": "2-nitrothiophene, O=[N+]([O-])c1cccs1", "product": "O=[N+]([O-])c1cc[c]s1 + [H]", "bond_dissociation_enthalpy_kj_per_mol": 492}
{"substituent": "2-oxopropyl", "molecule": "2-(2-oxopropyl)thiophene, CC(=O)Cc1cccs1", "product": "CC(=O)Cc1cc[c]s1 + [H]", "bond_dissociation_enthalpy_kj_per_mol": 492}
{"substituent": "4-nitrophenyl", "molecule": "2-(4-nitrophenyl)thiophene, O=[N+]([O-])c1ccc(-c2cccs2)cc1", "product": "O=[N+]([O-])c1ccc(-c2cc[c]s2)cc1 + [H]", "bond_dissociation_enthalpy_kj_per_mol": 493}
{"substituent": "4-fluorophenyl", "molecule": "2-(4-fluorophenyl)thiophene, Fc1ccc(-c2cccs2)cc1", "product": "Fc1ccc(-c2cc[c]s2)cc1 + [H]", "bond_dissociation_enthalpy_kj_per_mol": 493}
{"substituent": "chloro", "molecule": "2-chlorothiophene, Clc1cccs1", "product": "Clc1cc[c]s1 + [H]", "bond_dissociation_enthalpy_kj_per_mol": 493}
{"substituent": "chloromethyl", "molecule": "2-chloromethylthiophene, ClCc1cccs1", "product": "ClCc1cc[c]s1 + [H]", "bond_dissociation_enthalpy_kj_per_mol": 493}
{"substituent": "4-(trifluoromethyl)phenyl", "molecule": "2-(4-(trifluoromethyl)phenyl)thiophene, FC(F)(F)c1ccc(-c2cccs2)cc1", "product": "FC(F)(F)c1ccc(-c2cc[c]s2)cc1 + [H]", "bond_dissociation_enthalpy_kj_per_mol": 493}
{"substituent": "difluoromethyl", "molecule": "2-difluoromethylthiophene, FC(F)c1cccs1", "product": "FC(F)c1cc[c]s1 + [H]", "bond_dissociation_enthalpy_kj_per_mol": 493}
{"substituent": "H", "molecule": "thiophene, c1ccsc1", "product": "[c]1cccs1 + [H]", "bond_dissociation_enthalpy_kj_per_mol": 493}
{"substituent": "hydroxy", "molecule": "2-hydroxythiophene, Oc1cccs1", "product": "Oc1cc[c]s1 + [H]", "bond_dissociation_enthalpy_kj_per_mol": 494}
{"substituent": "fluoro", "molecule": "2-fluorothiophene, Fc1cccs1", "product": "Fc1cc[c]s1 + [H]", "bond_dissociation_enthalpy_kj_per_mol": 494}
{"substituent": "cyano", "molecule": "2-cyanothiophene, N#Cc1cccs1", "product": "N#Cc1cc[c]s1 + [H]", "bond_dissociation_enthalpy_kj_per_mol": 494}
{"substituent": "trifluoromethyl", "molecule": "2-trifluoromethylthiophene, FC(F)(F)c1cccs1", "product": "FC(F)(F)c1cc[c]s1 + [H]", "bond_dissociation_enthalpy_kj_per_mol": 494}